Calculated electron affinities of radicals (gas phase, 298.15 K, machine-learned potential, ±0.02 eV)

radical,anion,electron affinity (eV)
CC(C)[C](O)C(=O)CC#N,CC(C)[C-](O)C(=O)CC#N,1.952
CC(C)C([O])C(=O)CC#N,CC(C)C([O-])C(=O)CC#N,3.052
CC(C)C(O)C(=O)[CH]C#N,CC(C)C(O)C(=O)[CH-]C#N,3.284